**Effects of one substituent (calculated, isolated molecules, 298.15 K, ±0.5 kcal/mol)**

Bond dissociation enthalpy:

substituent: molecule; product; bond dissociation enthalpy (kcal/mol)
isopropyl: CC(C)CSCc1ccc(Cl)cc1; CC(C)C[S] + [CH2]c1ccc(Cl)cc1; 62.2
dimethylphosphino: CP(C)CSCc1ccc(Cl)cc1; CP(C)C[S] + [CH2]c1ccc(Cl)cc1; 62.3
cyclopropyl: Clc1ccc(CSCC2CC2)cc1; [CH2]c1ccc(Cl)cc1 + [S]CC1CC1; 62.5
phenoxy: Clc1ccc(CSCOc2ccccc2)cc1; [CH2]c1ccc(Cl)cc1 + [S]COc1ccccc1; 63.7
acetamido: CC(=O)NCSCc1ccc(Cl)cc1; CC(=O)NC[S] + [CH2]c1ccc(Cl)cc1; 64.8

trifluoromethoxy: CC#CNC(=O)NOC(F)(F)F; CC#C[NH] + O=[C]NOC(F)(F)F; 77.4
H: CC#CNC(N)=O; CC#C[NH] + N[C]=O; 78.0
cyclobutyl: CC#CNC(=O)NC1CCC1; CC#C[NH] + O=[C]NC1CCC1; 78.2
2-oxopropyl: CC#CNC(=O)NCC(C)=O; CC#C[NH] + CC(=O)CN[C]=O; 78.7
vinyl: C=CNC(=O)NC#CC; C=CN[C]=O + CC#C[NH]; 79.3

Exchange of bromine for chlorine with Cl:

substituent: molecule; product; reaction enthalpy (kcal/mol)
chloro: CS(=O)(=O)CC(Cl)Br; CS(=O)(=O)CC(Cl)Cl + Br; 1.6
difluoromethyl: CS(=O)(=O)CC(Br)C(F)F; CS(=O)(=O)CC(Cl)C(F)F + Br; 1.7
methylsulfonyl: CS(=O)(=O)CC(Br)S(C)(=O)=O; CS(=O)(=O)CC(Cl)S(C)(=O)=O + Br; 1.8
acetamido: CC(=O)NC(Br)CS(C)(=O)=O; CC(=O)NC(Cl)CS(C)(=O)=O + Br; 2.0
isopropenyl: C=C(C)C(Br)CS(C)(=O)=O; C=C(C)C(Cl)CS(C)(=O)=O + Br; 2.4